# Conformers, calculated (isolated molecules, atoms numbered as in the SMILES, hydrogens last, machine-learned potential, ±0.4 kJ/mol)

## N[C@H]1C=CCC[C@H]1Br

conformer,shape,relative energy (kJ/mol)
1,H9-N1-C2-C3 -60°,0.00
2,H9-N1-C2-C3 58°,3.00
3,H9-N1-C2-C3 164°,3.81
4,H9-N1-C2-C3 62°,15.57

18
N[C@H]1C=CCC[C@H]1Br conformer 1, 0.00 kJ/mol
N -0.964 -0.511 1.910
C 0.228 0.010 1.258
C 0.906 -1.126 0.538
C 0.943 -1.243 -0.791
C 0.333 -0.249 -1.734
C -0.620 0.708 -1.019
C 0.032 1.164 0.267
Br -1.001 2.605 1.095
H -1.597 -0.908 1.228
H -1.455 0.232 2.392
H 0.888 0.368 2.051
H 1.344 -1.891 1.166
H 1.447 -2.096 -1.229
H -0.193 -0.772 -2.534
H 1.130 0.321 -2.220
H -1.561 0.204 -0.786
H -0.858 1.561 -1.652
H 0.997 1.623 0.058

18
N[C@H]1C=CCC[C@H]1Br conformer 2, 3.00 kJ/mol
N -1.466 1.546 -1.252
C -0.983 0.603 -0.253
C -0.831 -0.820 -0.731
C 0.139 -1.642 -0.325
C 1.191 -1.246 0.666
C 0.860 0.075 1.354
C 0.303 1.103 0.388
Br 1.658 1.509 -0.980
H -2.360 1.239 -1.611
H -0.822 1.574 -2.034
H -1.720 0.619 0.560
H -1.566 -1.164 -1.449
H 0.193 -2.643 -0.736
H 1.304 -2.030 1.417
H 2.154 -1.170 0.154
H 1.733 0.475 1.867
H 0.084 -0.094 2.107
H 0.131 2.066 0.859

18
N[C@H]1C=CCC[C@H]1Br conformer 3, 3.81 kJ/mol
N 2.012 -0.180 0.415
C 0.665 -0.474 0.902
C -0.031 0.818 1.245
C -0.917 1.410 0.442
C -1.332 0.856 -0.889
C -0.425 -0.285 -1.350
C -0.151 -1.188 -0.168
Br 0.766 -2.823 -0.734
H 2.581 -1.017 0.426
H 2.456 0.504 1.012
H 0.674 -1.108 1.796
H 0.229 1.276 2.192
H -1.380 2.335 0.761
H -1.333 1.655 -1.633
H -2.368 0.508 -0.820
H 0.526 0.106 -1.707
H -0.894 -0.843 -2.159
H -1.079 -1.550 0.271

18
N[C@H]1C=CCC[C@H]1Br conformer 4, 15.57 kJ/mol
N 1.520 -1.872 0.272
C 0.640 -0.881 -0.331
C -0.784 -1.166 0.059
C -1.688 -0.213 0.289
C -1.381 1.252 0.206
C -0.024 1.518 -0.439
C 1.038 0.542 0.037
Br 1.314 0.753 1.962
H 1.290 -2.793 -0.077
H 2.485 -1.693 0.023
H 0.702 -0.893 -1.431
H -1.058 -2.209 0.156
H -2.691 -0.497 0.582
H -1.403 1.673 1.214
H -2.161 1.764 -0.359
H 0.298 2.541 -0.251
H -0.107 1.393 -1.523
H 2.010 0.782 -0.388

## N[C@H]1C=CCC[C@@H]1C(F)F

conformer,shape,relative energy (kJ/mol)
1,H11-N1-C2-C3 -49°; C6-C7-C8-F9 62°,0.00
2,H11-N1-C2-C3 -60°; C6-C7-C8-F9 61°,5.70
3,H11-N1-C2-C3 159°; C6-C7-C8-F9 172°,8.15
4,H11-N1-C2-C3 57°; C6-C7-C8-F9 -64°,8.25
5,H11-N1-C2-C3 63°; C6-C7-C8-F9 53°,14.77

## N[C@H]1C=CCC[C@H]1C1CC1

conformer,shape,relative energy (kJ/mol)
1,H11-N1-C2-C3 -64°; C6-C7-C8-C9 -160°,0.00
2,H11-N1-C2-C3 156°; C6-C7-C8-C9 -159°,1.14
3,H11-N1-C2-C3 -62°; C6-C7-C8-C9 -77°,2.44
4,H11-N1-C2-C3 -177°; C6-C7-C8-C9 -47°,5.79
5,H11-N1-C2-C3 -176°; C6-C7-C8-C9 -71°,9.85